Calculated geometry and vibrations (gas phase, Å, at the energy minimum):

N#C[C@@](N)(Br)Cc1ccco1, C7H7BrN2O:

Vibrational wavenumbers, cm⁻¹: 27, 64, 104, 132, 177, 217, 272, 313, 356, 384, 393, 459, 550, 602, 608, 653, 744, 754, 770, 823, 864, 885, 901, 930, 965, 1007, 1034, 1102, 1173, 1195, 1248, 1275, 1305, 1315, 1392, 1424, 1463, 1551, 1649, 1667, 2292, 3056, 3138, 3262, 3272, 3294, 3531, 3632
Zero-point energy: 3.609 eV
Entropy at 298.15 K (vibrations below 60 cm^-1 counted as 60): 432.4 J/(mol K)
Rotational constants (GHz): 1.398, 0.561, 0.474

18
C7H7BrN2O
C -1.546 -1.043 0.898
O 0.524 -0.402 1.431
Br -1.147 1.904 -1.385
H -0.536 -1.010 -1.659
H -2.408 -1.314 0.314
H 1.831 2.312 -0.912
H 1.403 1.307 0.345
H 1.120 -1.199 -1.069
N 1.261 0.778 -3.948
C -0.180 -0.559 2.588
N 1.599 1.368 -0.644
C -0.330 -0.702 0.405
C 0.206 -0.609 -0.974
H 0.360 -0.360 3.494
H -2.216 -1.151 3.048
C 0.943 0.816 -2.837
C -1.448 -0.952 2.323
C 0.564 0.816 -1.421

N#CC(N)(C#N)CC(N)=O, C5H6N4O:

Vibrational wavenumbers, cm⁻¹: 28, 95, 118, 131, 177, 236, 249, 264, 328, 382, 416, 460, 512, 514, 578, 601, 627, 652, 766, 873, 903, 940, 1020, 1081, 1103, 1202, 1276, 1289, 1366, 1440, 1458, 1634, 1646, 1770, 2283, 2300, 3067, 3124, 3487, 3588, 3609, 3750
Zero-point energy: 3.183 eV
Entropy at 298.15 K (vibrations below 60 cm^-1 counted as 60): 418.1 J/(mol K)
Rotational constants (GHz): 2.050, 0.966, 0.872

16
C5H6N4O
C 1.878 -0.093 1.428
H -1.390 2.433 -1.114
C -1.234 0.416 -0.698
N 2.706 0.258 2.154
N -1.767 1.518 -1.268
H -0.604 0.893 1.285
N 0.077 -1.612 1.117
H 0.444 1.566 0.029
H -2.503 1.397 -1.940
H -0.667 -1.882 0.484
H 0.693 -2.401 1.264
N 1.902 -1.119 -1.818
C -0.140 0.693 0.319
C 0.799 -0.511 0.508
O -1.623 -0.710 -0.950
C 1.428 -0.847 -0.799

N#CC(N)(C#N)COC(F)(F)F, C5H4F3N3O:

Vibrational wavenumbers, cm⁻¹: 17, 50, 89, 118, 147, 173, 187, 239, 282, 303, 393, 425, 441, 491, 508, 572, 603, 626, 634, 674, 757, 879, 907, 958, 1024, 1119, 1152, 1212, 1214, 1273, 1301, 1316, 1340, 1440, 1513, 1660, 2287, 2305, 3077, 3147, 3513, 3604
Zero-point energy: 2.726 eV
Entropy at 298.15 K (vibrations below 60 cm^-1 counted as 60): 449.6 J/(mol K)
Rotational constants (GHz): 1.613, 0.541, 0.493

16
C5H4F3N3O
N -0.183 -0.048 -1.926
F -0.801 2.839 1.655
H 0.153 -0.860 1.334
N 0.370 -3.302 -1.140
H -0.177 0.954 -1.781
F -2.207 1.207 1.679
N 2.983 0.070 -0.517
O -0.271 1.036 0.601
C 0.425 -2.157 -1.001
H 0.307 -0.248 -2.788
C -0.913 1.529 1.679
F -0.397 1.071 2.820
C 0.471 -0.695 -0.804
H -1.336 -0.725 0.340
C 1.889 -0.287 -0.625
C -0.312 -0.382 0.473